Computed effects of one substituent (isolated molecules, 298.15 K, machine-learned potential, ±0.02 eV)

Bond dissociation enthalpy:

| substituent | molecule | product | bond dissociation enthalpy (eV) |
| --- | --- | --- | --- |
| vinyl | C=CCCCCC(=O)OO | C=C[CH]CCCC(=O)OO + [H] | 3.668 |
| formyl | O=CCCCCC(=O)OO | O=C[CH]CCCC(=O)OO + [H] | 3.962 |
| methylthio | CSCCCCC(=O)OO | CS[CH]CCCC(=O)OO + [H] | 3.994 |
| carboxy | O=C(O)CCCCC(=O)OO | O=C(O)[CH]CCCC(=O)OO + [H] | 4.104 |
| tert-butyl | CC(C)(C)CCCCC(=O)OO | CC(C)(C)[CH]CCCC(=O)OO + [H] | 4.306 |
| H | CCCCC(=O)OO | [CH2]CCCC(=O)OO + [H] | 4.405 |
| chloro | O=C(CCCCCl)OO | O=C(CCC[CH]Cl)OO + [H] | 4.220 |
| methylsulfonyl | CS(=O)(=O)CCCCC(=O)OO | CS(=O)(=O)[CH]CCCC(=O)OO + [H] | 4.340 |

| substituent | molecule | product | bond dissociation enthalpy (eV) |
| --- | --- | --- | --- |
| methylthio | CSCOCC(=O)O | CSC[O] + [CH2]C(=O)O | 3.421 |
| acetyl | CC(=O)COCC(=O)O | CC(=O)C[O] + [CH2]C(=O)O | 3.408 |
| cyclopropyl | O=C(O)COCC1CC1 | [CH2]C(=O)O + [O]CC1CC1 | 3.428 |
| carbamoyl | NC(=O)COCC(=O)O | NC(=O)C[O] + [CH2]C(=O)O | 3.424 |
| phenyl | O=C(O)COCc1ccccc1 | [CH2]C(=O)O + [O]Cc1ccccc1 | 3.458 |
| H | COCC(=O)O | C[O] + [CH2]C(=O)O | 3.430 |
| vinyl | C=CCOCC(=O)O | C=CC[O] + [CH2]C(=O)O | 3.449 |
| benzyl | O=C(O)COCCc1ccccc1 | [CH2]C(=O)O + [O]CCc1ccccc1 | 3.490 |
| dimethylamino | CN(C)COCC(=O)O | CN(C)C[O] + [CH2]C(=O)O | 3.498 |
| tert-butyl | CC(C)(C)COCC(=O)O | CC(C)(C)C[O] + [CH2]C(=O)O | 3.423 |
| methylsulfonyl | CS(=O)(=O)COCC(=O)O | CS(=O)(=O)C[O] + [CH2]C(=O)O | 3.574 |
| isopropyl | CC(C)COCC(=O)O | CC(C)C[O] + [CH2]C(=O)O | 3.436 |
| formyl | O=CCOCC(=O)O | [O]CC=O + [CH2]C(=O)O | 3.438 |
| chloro | O=C(O)COCCl | [CH2]C(=O)O + [O]CCl | 3.445 |
| amino | NCOCC(=O)O | NC[O] + [CH2]C(=O)O | 3.430 |
| acetoxy | CC(=O)OCOCC(=O)O | CC(=O)OC[O] + [CH2]C(=O)O | 3.432 |
| methoxycarbonyl | COC(=O)COCC(=O)O | COC(=O)C[O] + [CH2]C(=O)O | 3.529 |
| propargyl | C#CCCOCC(=O)O | C#CCC[O] + [CH2]C(=O)O | 3.440 |
| aminomethyl | NCCOCC(=O)O | NCC[O] + [CH2]C(=O)O | 3.535 |
| bromo | O=C(O)COCBr | [CH2]C(=O)O + [O]CBr | 3.454 |
| methoxy | COCOCC(=O)O | COC[O] + [CH2]C(=O)O | 3.424 |
| hydroxy | O=C(O)COCO | [CH2]C(=O)O + [O]CO | 3.411 |
| cyano | N#CCOCC(=O)O | N#CC[O] + [CH2]C(=O)O | 3.553 |
| ethyl | CCCOCC(=O)O | CCC[O] + [CH2]C(=O)O | 3.441 |
| mercapto | O=C(O)COCS | [CH2]C(=O)O + [O]CS | 3.461 |
| hydroxymethyl | O=C(O)COCCO | [CH2]C(=O)O + [O]CCO | 3.467 |
| methoxymethyl | COCCOCC(=O)O | COCC[O] + [CH2]C(=O)O | 3.520 |
| acetamido | CC(=O)NCOCC(=O)O | CC(=O)NC[O] + [CH2]C(=O)O | 3.547 |
| trifluoromethyl | O=C(O)COCC(F)(F)F | [CH2]C(=O)O + [O]CC(F)(F)F | 3.476 |
| nitro | O=C(O)COC[N+](=O)[O-] | [CH2]C(=O)O + [O]C[N+](=O)[O-] | 3.510 |
| ethynyl | C#CCOCC(=O)O | C#CC[O] + [CH2]C(=O)O | 3.504 |
| fluoro | O=C(O)COCF | [CH2]C(=O)O + [O]CF | 3.360 |
| methyl | CCOCC(=O)O | CC[O] + [CH2]C(=O)O | 3.449 |
| carboxy | O=C(O)COCC(=O)O | [CH2]C(=O)O + [O]CC(=O)O | 3.502 |

Hydrogenation of the C=C bond with [H][H]:

| substituent | molecule | product | reaction enthalpy (eV) |
| --- | --- | --- | --- |
| dihydroxyboryl | OB(O)C1=CCCC1c1ccco1 | OB(O)C1CCCC1c1ccco1 | -1.002 |
| 4-pyridyl | C1=C(c2ccncc2)C(c2ccco2)CC1 | c1coc(C2CCCC2c2ccncc2)c1 | -1.017 |
| trifluoromethyl | FC(F)(F)C1=CCCC1c1ccco1 | FC(F)(F)C1CCCC1c1ccco1 | -1.304 |
| carboxymethyl | O=C(O)CC1=CCCC1c1ccco1 | O=C(O)CC1CCCC1c1ccco1 | -1.106 |
| cyano | N#CC1=CCCC1c1ccco1 | N#CC1CCCC1c1ccco1 | -1.109 |
| methyl | CC1=CCCC1c1ccco1 | CC1CCCC1c1ccco1 | -1.088 |
| phenyl | C1=C(c2ccccc2)C(c2ccco2)CC1 | c1ccc(C2CCCC2c2ccco2)cc1 | -1.003 |
| H | C1=CC(c2ccco2)CC1 | c1coc(C2CCCC2)c1 | -1.156 |